Effects of one substituent (computed, isolated molecules)

**Length of the C-C bond**

| substituent | molecule | length of the C-C bond (Å) |
| --- | --- | --- |
| H | COCCC=O | 1.499 |
| ethynyl | C#CC(=O)CCOC | 1.504 |
| fluoro | COCCC(=O)F | 1.492 |
| 4-cyanophenyl | COCCC(=O)c1ccc(C#N)cc1 | 1.516 |
| chloro | COCCC(=O)Cl | 1.504 |
| trifluoromethyl | COCCC(=O)C(F)(F)F | 1.508 |
| amino | COCCC(N)=O | 1.518 |
| hydroxy | COCCC(=O)O | 1.505 |
| acetoxy | COCCC(=O)OC(C)=O | 1.503 |
| dimethylamino | COCCC(=O)N(C)C | 1.515 |

**Length of the C:O bond**

| substituent | molecule | length of the C:O bond (Å) |
| --- | --- | --- |
| methyl | Cc1cc(C2CCC2)no1 | 1.344 |
| dihydroxyboryl | OB(O)c1cc(C2CCC2)no1 | 1.357 |
| mercapto | Sc1cc(C2CCC2)no1 | 1.339 |
| 4-aminophenyl | Nc1ccc(-c2cc(C3CCC3)no2)cc1 | 1.346 |
| H | c1cc(C2CCC2)no1 | 1.340 |
| phenyl | c1ccc(-c2cc(C3CCC3)no2)cc1 | 1.346 |

**Length of the C=O bond**

| substituent | molecule | length of the C=O bond (Å) |
| --- | --- | --- |
| trifluoromethyl | O=C(CF)NCC(F)(F)F | 1.214 |
| cyclopropyl | O=C(CF)NCC1CC1 | 1.220 |
| chloro | O=C(CF)NCCl | 1.212 |
| benzyl | O=C(CF)NCCc1ccccc1 | 1.220 |
| ethynyl | C#CCNC(=O)CF | 1.218 |
| methylsulfonyl | CS(=O)(=O)CNC(=O)CF | 1.217 |
| isopropyl | CC(C)CNC(=O)CF | 1.219 |
| methoxy | COCNC(=O)CF | 1.217 |
| tert-butyl | CC(C)(C)CNC(=O)CF | 1.219 |
| mercapto | O=C(CF)NCS | 1.218 |
| carbamoyl | NC(=O)CNC(=O)CF | 1.224 |
| methyl | CCNC(=O)CF | 1.219 |
| acetoxy | CC(=O)OCNC(=O)CF | 1.215 |
| H | CNC(=O)CF | 1.219 |
| ethyl | CCCNC(=O)CF | 1.219 |
| formyl | O=CCNC(=O)CF | 1.219 |
| methoxycarbonyl | COC(=O)CNC(=O)CF | 1.219 |
| phenyl | O=C(CF)NCc1ccccc1 | 1.220 |
| methylthio | CSCNC(=O)CF | 1.218 |
| propynyl | CC#CCNC(=O)CF | 1.219 |
| dimethylamino | CN(C)CNC(=O)CF | 1.218 |
| acetyl | CC(=O)CNC(=O)CF | 1.220 |
| carboxy | O=C(O)CNC(=O)CF | 1.219 |
| aminomethyl | NCCNC(=O)CF | 1.220 |
| vinyl | C=CCNC(=O)CF | 1.218 |
| cyano | N#CCNC(=O)CF | 1.215 |
| trimethylsilyl | C[Si](C)(C)CNC(=O)CF | 1.221 |
| acetamido | CC(=O)NCNC(=O)CF | 1.220 |
| amino | NCNC(=O)CF | 1.220 |
| hydroxymethyl | O=C(CF)NCCO | 1.225 |
| fluoro | O=C(CF)NCF | 1.211 |
| nitro | O=C(CF)NC[N+](=O)[O-] | 1.211 |
| bromo | O=C(CF)NCBr | 1.212 |
| hydroxy | O=C(CF)NCO | 1.221 |